## Hydrogenation of the C=C bond with [H][H] by substituent (computed, gas phase, 298.15 K, ±2 kJ/mol)

| substituent | molecule | product | reaction enthalpy (kJ/mol) |
| --- | --- | --- | --- |
| propargyl | C#CCC1C=C1CCO | C#CCC1CC1CCO | -217.0 |
| H | OCCC1=CC1 | OCCC1CC1 | -216.6 |
| cyanomethyl | N#CCC1C=C1CCO | N#CCC1CC1CCO | -209.0 |
| trifluoromethyl | OCCC1=CC1C(F)(F)F | OCCC1CC1C(F)(F)F | -208.5 |
| 2-furyl | OCCC1=CC1c1ccco1 | OCCC1CC1c1ccco1 | -204.7 |
| 2-thienyl | OCCC1=CC1c1cccs1 | OCCC1CC1c1cccs1 | -202.1 |
| nitro | O=[N+]([O-])C1C=C1CCO | O=[N+]([O-])C1CC1CCO | -181.8 |